Calculated enthalpies of isomers (gas phase, 298.15 K, ±3 kJ/mol):

**C6H8F2O3**

| isomer | ΔH relative to the lowest isomer listed (kJ/mol) |
| --- | --- |
| COCC(=O)CC(=O)C(F)F | 142.6 |
| O=C[C@H](O)CC(=O)CC(F)F | 73.5 |
| C=C[C@H](O)OC(=O)CC(F)F | 58.2 |
| O=C[C@H](CC(=O)O)CC(F)F | 0.0 |

**C14H15F3**

| isomer | ΔH relative to the lowest isomer listed (kJ/mol) |
| --- | --- |
| CC(C)(C)[C@H]1C=C1c1ccc(C(F)(F)F)cc1 | 180.9 |
| CC/C=C(/c1ccc(C(F)(F)F)cc1)C1CC1 | 109.2 |
| C=CC[C@H]1CC[C@@H]1c1ccc(C(F)(F)F)cc1 | 105.4 |
| CC(C)(C)C=C=Cc1ccc(C(F)(F)F)cc1 | 103.3 |
| C=CCC[C@H](C=C)c1ccc(C(F)(F)F)cc1 | 98.4 |
| C/C(=C/C1CCC1)c1ccc(C(F)(F)F)cc1 | 97.8 |
| C=C(/C=C/c1ccc(C(F)(F)F)cc1)C(C)C | 58.2 |
| CC(C)/C=C/C=C/c1ccc(C(F)(F)F)cc1 | 52.1 |
| C=C[C@H]1CC[C@@H](c2ccc(C(F)(F)F)cc2)C1 | 34.3 |
| FC(F)(F)[C@H]1C=CCC[C@@H]1Cc1ccccc1 | 0.0 |